# Proton affinities (computed, isolated molecules, 298.15 K, from a machine-learned potential, ±0.019 eV)

## FCCC1CO1

| ion formed | atom | proton affinity (eV) |
| --- | --- | --- |
| FCCC1C[OH+]1 | O | 8.452 |

## FCCCC1CO1

| ion formed | atom | proton affinity (eV) |
| --- | --- | --- |
| FCCCC1C[OH+]1 | O | 8.734 |

## FCCCS

| ion formed | atom | proton affinity (eV) |
| --- | --- | --- |
| FCCC[SH2+] | S | 8.299 |

## N#CCCB(O)O

| ion formed | atom | proton affinity (eV) |
| --- | --- | --- |
| [NH+]#CCCB(O)O | N | 8.455 |
| N#CCCB(O)[OH2+] | O | 8.007 |